Relaxed molecules: calculated positions (Å); atoms in the order of the SMILES, hydrogens last

C[C@@H](C=[N+]=[N-])CCN:

19
C[C@@H](C=[N+]=[N-])CCN
C 1.82 1.09 0.88
C 0.49 0.61 0.30
C 0.20 1.35 -0.98
N -1.02 1.69 -1.27
N -2.10 1.98 -1.50
C 0.50 -0.91 0.09
C -0.82 -1.47 -0.41
N -1.89 -1.17 0.54
H 2.05 0.56 1.80
H 1.79 2.16 1.09
H 2.63 0.90 0.18
H -0.31 0.84 1.00
H 0.94 1.57 -1.73
H 1.30 -1.16 -0.61
H 0.76 -1.39 1.04
H -0.70 -2.54 -0.61
H -1.07 -0.99 -1.35
H -2.79 -1.42 0.15
H -1.77 -1.73 1.38

Angles: C1–C2–C3 110°, C1–C2–C6 111°, C3–C2–C6 112°, C2–C3–N4 120°, C3–N4–N5 179°, C2–C6–C7 114°, C6–C7–N8 110°

C#C[C@@H](C=C)C[C@@H](C=C)C(C)C:

30
C#C[C@@H](C=C)C[C@@H](C=C)C(C)C
C -0.33 2.91 -1.83
C -0.17 1.71 -1.88
C 0.03 0.26 -1.90
C 0.87 -0.19 -3.06
C 1.46 0.60 -3.96
C 0.65 -0.23 -0.58
C -0.25 0.00 0.64
C -1.45 -0.90 0.57
C -2.71 -0.47 0.47
C 0.53 -0.15 1.96
C -0.33 0.25 3.15
C 1.11 -1.54 2.16
H -0.47 3.96 -1.80
H -0.95 -0.21 -1.99
H 0.99 -1.26 -3.14
H 2.06 0.18 -4.75
H 1.36 1.68 -3.91
H 1.60 0.29 -0.43
H 0.87 -1.29 -0.68
H -0.61 1.04 0.60
H -1.26 -1.97 0.57
H -3.54 -1.16 0.41
H -2.94 0.59 0.46
H 1.36 0.56 1.89
H -1.17 -0.44 3.27
H -0.74 1.25 3.02
H 0.25 0.24 4.07
H 0.32 -2.29 2.25
H 1.77 -1.84 1.35
H 1.69 -1.57 3.09

Angles: C1–C2–C3 178°, C2–C3–C4 113°, C2–C3–C6 111°, C4–C3–C6 110°, C3–C4–C5 126°, C3–C6–C7 113°, C6–C7–C8 110°, C6–C7–C10 112°, C8–C7–C10 113°, C7–C8–C9 124°, C7–C10–C11 111°, C7–C10–C12 113°, C11–C10–C12 111°